Enthalpies of isomers of C16H24 (computed, gas phase, 298.15 K, from a machine-learned potential, ±1.1 kJ/mol)

isomer: ΔH relative to the lowest isomer listed (kJ/mol)
CC(C)c1cccc(/C=C/CC(C)(C)C)c1: 0
CC(C)c1cccc(/C=C\CC(C)(C)C)c1: 8